# Computed bonds broken and formed (gas phase, 298.15 K, bond dissociation enthalpies in kcal/mol, from a machine-learned potential, ±0.5 kcal/mol)

CCC(Br)B(O)O + ClCl (chlorine) -> OB(O)C(Cl)Br + CCCl (chloroethane)
Broken: C-C in CCC(Br)B(O)O 82.3, Cl-Cl in ClCl (chlorine) 57.8
Formed: C-Cl in OB(O)C(Cl)Br 72.9, C-Cl in CCCl (chloroethane) 84.7
ΔH = 140.1 - 157.6 = -17.5 kcal/mol

CSC(O)CC(C)=O + ClCl (chlorine) -> CSC(O)C(Cl)C(C)=O + Cl (hydrogen chloride)
Broken: C-H in CSC(O)CC(C)=O 92.6, Cl-Cl in ClCl (chlorine) 57.8
Formed: C-Cl in CSC(O)C(Cl)C(C)=O 74.0, H-Cl in Cl (hydrogen chloride) 103.0
ΔH = 150.4 - 177.0 = -26.6 kcal/mol

NC(=O)c1nc(S)cs1 + CCl (chloromethane) -> CS (methanethiol) + NC(=O)c1nc(Cl)cs1
Broken: S-C in NC(=O)c1nc(S)cs1 89.3, C-Cl in CCl (chloromethane) 83.6
Formed: S-C in CS (methanethiol) 74.4, C-Cl in NC(=O)c1nc(Cl)cs1 97.0
ΔH = 172.9 - 171.4 = 1.5 kcal/mol

O=C(O)C(Br)CS + C (methane) -> CC(=O)O (acetic acid) + SCCBr
Broken: C-C in O=C(O)C(Br)CS 87.1, C-H in C (methane) 104.7
Formed: C-C in CC(=O)O (acetic acid) 93.8, C-H in SCCBr 98.1
ΔH = 191.8 - 191.9 = -0.1 kcal/mol